Calculated vibrations of CC(C)[C@@H]1CNc2csnc2[C@@H](C)[C@H]1[N+](=O)[O-], C11H17N3O2S (isolated molecules, harmonic)

Vibrational wavenumbers, cm⁻¹: 44, 46, 57, 69, 143, 153, 173, 192, 205, 230, 246, 248, 251, 269, 293, 335, 340, 364, 395, 408, 462, 506, 526, 576, 582, 602, 647, 717, 745, 763, 770, 787, 817, 834, 852, 872, 897, 928, 936, 951, 973, 984, 1007, 1037, 1072, 1095, 1106, 1150, 1171, 1187, 1197, 1214, 1225, 1268, 1290, 1296, 1331, 1347, 1360, 1373, 1380, 1389, 1401, 1410, 1416, 1416, 1425, 1430, 1473, 1491, 1495, 1504, 1509, 1513, 1518, 1520, 1522, 1599, 1605, 2995, 3034, 3037, 3054, 3062, 3063, 3072, 3102, 3105, 3111, 3115, 3116, 3117, 3130, 3150, 3236, 3574
Zero-point energy: 177.3 kcal/mol
Entropy at 298.15 K (vibrations below 60 cm^-1 counted as 60): 537.1 J/(mol K)
Rotational constants (GHz): 0.710, 0.303, 0.253